Proton affinities (computed, gas phase, 298.15 K, from a machine-learned potential, ±0.5 kcal/mol)

Cc1ccc(CC(=O)c2ccc(F)cc2)cc1:

{"ion_formed": "Cc1ccc(CC(=[OH+])c2ccc(F)cc2)cc1", "atom": "O", "proton_affinity_kcal_per_mol": 213.0}

N#CC(=O)CC=O:

{"ion_formed": "N#CC(=O)CC=[OH+]", "atom": "O", "proton_affinity_kcal_per_mol": 181.3}
{"ion_formed": "[NH+]#CC(=O)CC=O", "atom": "N", "proton_affinity_kcal_per_mol": 180.8}

N#CC(=O)CCC(=O)O:

{"ion_formed": "N#CC(=O)CCC(O)=[OH+]", "atom": "O", "proton_affinity_kcal_per_mol": 191.9}
{"ion_formed": "[NH+]#CC(=O)CCC(=O)O", "atom": "N", "proton_affinity_kcal_per_mol": 184.8}

N#CC(=O)Cc1ccc([N+](=O)[O-])cc1:

{"ion_formed": "[NH+]#CC(=O)Cc1ccc([N+](=O)[O-])cc1", "atom": "N", "proton_affinity_kcal_per_mol": 177.2}
{"ion_formed": "N#CC(=[OH+])Cc1ccc([N+](=O)[O-])cc1", "atom": "O", "proton_affinity_kcal_per_mol": 172.4}